**Computed heats of reaction (isolated molecules, 298.15 K, from a machine-learned potential, ±4 kJ/mol)**

| reaction | type | reaction enthalpy (kJ/mol) |
| --- | --- | --- |
| CNCC(=NOC(C=NO)CO)c1cc(NO)co1 → C=C(C=NO)ON=C(CNC)c1cc(NO)co1 + O | reverse of the addition of water to the C=C bond | 18.3 |
| CNCC(=NOC1(C=NO)CC=CCC1)c1cc(NO)co1 → C=C(C=NO)ON=C(CNC)c1cc(NO)co1 + C=CC=C | reverse of the Diels-Alder reaction with 1,3-butadiene | 155.3 |
| C=C(C=NO)ON=C(CNC)c1cc(NO)c([N+](=O)[O-])o1 + O → C=C(C=NO)ON=C(CNC)c1cc(NO)co1 + O[N+](=O)[O-] | reverse of the nitration of the aromatic ring with nitric acid | 121.1 |
| CNCC(=NOC(C)(O)C=NO)c1cc(NO)co1 → C=C(C=NO)ON=C(CNC)c1cc(NO)co1 + O | reverse of the addition of water to the C=C bond | 58.8 |